Relaxed molecules, calculated positions (Å). Atoms in the order of the SMILES, hydrogens last

# COc1ccc([C@](O)(C#N)Cc2ccco2)cc1

atom x y z
C1 -3.698 -2.516 -3.289
O2 -3.363 -1.148 -3.147
C3 -2.288 -0.857 -2.370
C4 -1.507 -1.805 -1.718
C5 -0.422 -1.389 -0.948
C6 -0.109 -0.044 -0.821
C7 1.013 0.432 0.080
O8 1.564 1.601 -0.485
C9 2.060 -0.615 0.192
N10 2.866 -1.435 0.318
C11 0.456 0.713 1.497
C12 1.489 1.158 2.462
C13 2.071 0.584 3.543
C14 3.051 1.513 4.024
C15 2.997 2.580 3.196
O16 2.050 2.390 2.232
C17 -0.899 0.900 -1.482
C18 -1.977 0.499 -2.250
H19 -2.884 -3.074 -3.756
H20 -3.941 -2.964 -2.326
H21 -4.570 -2.543 -3.933
H22 -1.718 -2.860 -1.802
H23 0.189 -2.136 -0.459
H24 2.069 2.057 0.198
H25 -0.009 -0.197 1.875
H26 -0.321 1.469 1.377
H27 1.838 -0.388 3.942
H28 3.704 1.396 4.870
H29 3.527 3.513 3.154
H30 -0.651 1.948 -1.404
H31 -2.589 1.219 -2.773

# CC(=O)CC(=O)C(=O)c1cccs1

atom x y z
C1 -0.876 1.527 3.344
C2 -0.332 0.617 2.284
O3 0.803 0.692 1.871
C4 -1.276 -0.436 1.732
C5 -0.738 -0.979 0.433
O6 -0.487 -2.145 0.248
C7 -0.602 0.074 -0.677
O8 -1.305 1.067 -0.594
C9 0.316 -0.159 -1.780
C10 1.217 -1.181 -1.985
C11 1.956 -1.011 -3.176
C12 1.600 0.131 -3.847
S13 0.381 1.007 -3.045
H14 -1.412 0.959 4.103
H15 -0.070 2.097 3.795
H16 -1.590 2.209 2.879
H17 -1.361 -1.255 2.446
H18 -2.264 -0.002 1.576
H19 1.326 -2.009 -1.304
H20 2.715 -1.696 -3.523
H21 2.001 0.495 -4.779

# O=[N+]([O-])c1ccc([C@@H]2C=C[C@@H](F)C=C2)cc1

atom x y z
O1 3.551 -3.555 0.610
N2 2.501 -3.558 1.237
O3 2.185 -4.399 2.065
C4 1.551 -2.471 0.973
C5 0.354 -2.449 1.668
C6 -0.540 -1.417 1.410
C7 -0.241 -0.428 0.475
C8 -1.218 0.698 0.192
C9 -1.685 0.651 -1.233
C10 -1.552 1.662 -2.090
C11 -0.922 2.962 -1.724
F12 -1.851 3.989 -1.962
C13 -0.491 3.038 -0.299
C14 -0.623 2.026 0.556
C15 0.976 -0.483 -0.208
C16 1.881 -1.504 0.034
H17 0.138 -3.221 2.389
H18 -1.481 -1.382 1.942
H19 -2.088 0.531 0.838
H20 -2.145 -0.273 -1.558
H21 -1.912 1.572 -3.107
H22 -0.084 3.183 -2.390
H23 -0.060 3.977 0.023
H24 -0.283 2.136 1.578
H25 1.213 0.281 -0.936
H26 2.825 -1.564 -0.484

# C[Si](C)(C)O/C=C\CO

atom x y z
C1 0.159 1.044 2.448
Si2 0.792 0.784 0.728
C3 2.391 -0.167 0.718
C4 0.994 2.392 -0.184
O5 -0.389 -0.122 -0.016
C6 -0.318 -0.545 -1.306
C7 -1.294 -1.237 -1.897
C8 -2.555 -1.661 -1.223
O9 -2.689 -3.082 -1.193
H10 0.015 0.090 2.956
H11 0.859 1.637 3.038
H12 -0.797 1.566 2.435
H13 3.178 0.398 1.220
H14 2.282 -1.121 1.235
H15 2.731 -0.372 -0.297
H16 1.312 2.232 -1.215
H17 1.748 3.017 0.298
H18 0.058 2.950 -0.204
H19 0.585 -0.284 -1.849
H20 -1.141 -1.536 -2.925
H21 -3.424 -1.309 -1.775
H22 -2.599 -1.245 -0.216
H23 -1.899 -3.432 -0.775